## Computed deprotonation enthalpies (gas phase, 298.15 K, ±3 kJ/mol)

### CNCOC1CSCCC([N+](=O)[O-])C1

| ion formed | atom | deprotonation enthalpy (kJ/mol) |
| --- | --- | --- |
| CNCOC1CSCC[C-]([N+](=O)[O-])C1 | C | 1444 |

### CNCOc1cc(P(C)C)cc(B(O)O)c1CNc1ccccc1

| ion formed | atom | deprotonation enthalpy (kJ/mol) |
| --- | --- | --- |
| CNCOc1cc(P(C)C)cc(B([O-])O)c1CNc1ccccc1 | O | 1447 |

### CNCOc1ccccc1CC(=O)NC=NO

| ion formed | atom | deprotonation enthalpy (kJ/mol) |
| --- | --- | --- |
| CNCOc1ccccc1CC(=O)[N-]C=NO | N | 1430 |
| CNCOc1ccccc1CC(=O)NC=N[O-] | O | 1439 |
| CNCOc1ccccc1[CH-]C(=O)NC=NO | C | 1473 |

### CNCOc1cn[nH]n1

| ion formed | atom | deprotonation enthalpy (kJ/mol) |
| --- | --- | --- |
| CNCOc1cn[n-]n1 | N | 1431 |

### CNCP(C)C1CCCC1(NCc1cccc(CN)c1)OC

| ion formed | atom | deprotonation enthalpy (kJ/mol) |
| --- | --- | --- |
| CNCP(C)C1CCCC1([N-]Cc1cccc(CN)c1)OC | N | 1546 |
| C[N-]CP(C)C1CCCC1(NCc1cccc(CN)c1)OC | N | 1549 |
| CNCP(C)C1CCCC1(NCc1cccc(C[NH-])c1)OC | N | 1560 |

### CNCSc1cnoc1N

| ion formed | atom | deprotonation enthalpy (kJ/mol) |
| --- | --- | --- |
| CNCSc1cnoc1[NH-] | N | 1431 |

### CNC[Si](C)(C)C(F)(F)C(=NO)C1CSCO1

| ion formed | atom | deprotonation enthalpy (kJ/mol) |
| --- | --- | --- |
| CNC[Si](C)(C)C(F)(F)C(=N[O-])C1CSCO1 | O | 1405 |
| C[N-]C[Si](C)(C)C(F)(F)C(=NO)C1CSCO1 | N | 1553 |

### CNC[Si](C)(CC=O)n1ncc(OC2(N)CCCC(C=O)CS2)n1

| ion formed | atom | deprotonation enthalpy (kJ/mol) |
| --- | --- | --- |
| CNC[Si](C)([CH-]C=O)n1ncc(OC2(N)CCCC(C=O)CS2)n1 | C | 1437 |
| CNC[Si](C)(CC=O)n1ncc(OC2(N)CCC[C-](C=O)CS2)n1 | C | 1489 |

### CNCc1cc(N)c(C=NO)c(C)c1N(C)C(C)(N)OC

| ion formed | atom | deprotonation enthalpy (kJ/mol) |
| --- | --- | --- |
| CNCc1cc(N)c(C=N[O-])c(C)c1N(C)C(C)(N)OC | O | 1460 |
| CNCc1cc([NH-])c(C=NO)c(C)c1N(C)C(C)(N)OC | N | 1502 |
| CNCc1cc(N)c(C=NO)c(C)c1N(C)C(C)([NH-])OC | N | 1531 |
| C[N-]Cc1cc(N)c(C=NO)c(C)c1N(C)C(C)(N)OC | N | 1579 |

### CNCc1ccno1

| ion formed | atom | deprotonation enthalpy (kJ/mol) |
| --- | --- | --- |
| C[N-]Cc1ccno1 | N | 1587 |

### CNCc1cnco1

| ion formed | atom | deprotonation enthalpy (kJ/mol) |
| --- | --- | --- |
| C[N-]Cc1cnco1 | N | 1606 |